Calculated binding of pairs of molecules (gas phase, best geometry found, against the relaxed molecules far apart, ±0.004 eV)

| pair | binding energy (eV) | closest contact |
| --- | --- | --- |
| tetrahydrofuran, C1CCOC1 with chloromethane, CCl | 0.189 | O···H 2.28 Å |
| PCBr with ethylene oxide, C1CO1 | 0.210 | H···O 2.45 Å |
| CC(=C=O)CO with dimethyl ether, COC | 0.327 | H···O 1.86 Å |